# Electron affinities of radicals (computed, isolated molecules, 298.15 K, ±0.6 kcal/mol)

radical: anion, electron affinity (kcal/mol)
[CH2]C(=O)NCOC(=O)C=CCC#N: [CH2-]C(=O)NCOC(=O)C=CCC#N, 46.7
[CH2]C(=O)NCC(O)CC=O: [CH2-]C(=O)NCC(O)CC=O, 48.5
O=C([CH]F)C=CCF: O=C(C=CCF)[CH-]F, 50.0
O=C([N]c1nc(CO)[nH]c1Cl)NC1CCc2ccccc2C1: O=C([N-]c1nc(CO)[nH]c1Cl)NC1CCc2ccccc2C1, 56.4
C=C(C)[CH]C(=O)OC(=O)Cc1ccccc1: C=C(C)[CH-]C(=O)OC(=O)Cc1ccccc1, 56.9
C=C(C)CC(=O)OC(=O)[CH]c1ccccc1: C=C(C)CC(=O)OC(=O)[CH-]c1ccccc1, 60.2
CC(=O)NCC(O)[CH]C=O: CC(=O)NCC(O)[CH-]C=O, 63.5
CC(=O)NCOC(=O)C=C[CH]C#N: CC(=O)NCOC(=O)C=C[CH-]C#N, 65.9
CC[N]C(=O)c1cccc(OC)c1: CC[N-]C(=O)c1cccc(OC)c1, 66.9
O=C([N]C1CCc2ccccc2C1)Nc1nc(CO)[nH]c1Cl: O=C([N-]C1CCc2ccccc2C1)Nc1nc(CO)[nH]c1Cl, 67.0
O=C(NC1=C(Cl)[N]C(CO)=N1)NC1CCc2ccccc2C1: O=C(Nc1nc(CO)[n-]c1Cl)NC1CCc2ccccc2C1, 67.3
CC(=O)NCC([O])CC=O: CC(=O)NCC([O-])CC=O, 69.3
CCCOC(=O)[N]CF: CCCOC(=O)[N-]CF, 70.8
CC(=O)[N]COC(=O)C=CCC#N: CC(=O)[N-]COC(=O)C=CCC#N, 75.8
CC(=O)[N]CC(O)CC=O: CC(=O)[N-]CC(O)CC=O, 76.1